## Geometry (calculated, isolated molecules, Å, at the energy minimum)

### OCC/C=C\CCc1ccccc1, C12H16O

29
C12H16O
H 2.60 2.16 -1.58
C -0.15 0.28 -2.39
H -2.99 0.88 -1.05
C -0.44 0.19 2.25
H 1.56 -2.96 1.28
H 2.44 -1.42 3.01
H -0.59 -2.48 0.17
H -1.68 -1.08 -2.06
C 0.77 -0.08 2.87
H -2.72 -1.25 0.23
C -2.23 -0.33 0.56
C -2.01 0.58 -0.67
H 0.25 -0.37 -3.16
H 2.52 0.52 -2.22
H 0.75 2.05 -3.12
C 1.50 -1.21 2.53
H 1.15 0.60 3.63
O 1.95 0.81 -0.25
C 1.01 -2.07 1.55
H -2.90 0.17 1.25
H -1.49 1.48 -0.35
C 2.00 1.25 -1.59
C -0.21 -1.80 0.93
C -1.26 -0.13 -1.76
H 0.10 2.23 -1.50
C 0.62 1.54 -2.17
H -1.00 1.07 2.52
H 1.38 0.04 -0.19
C -0.95 -0.66 1.27

Rotational constants (GHz): 1.048, 0.658, 0.500

### C1=C(c2ccco2)C[C@H]1c1ccncc1, C13H11NO

26
C13H11NO
C 0.64 1.08 -0.51
H 0.90 1.52 -1.46
H 2.27 0.51 0.85
H -4.64 3.12 0.93
C -0.44 1.17 0.30
H 0.31 0.64 2.31
C 1.66 -1.26 -0.16
C 0.71 -1.95 -0.92
C 0.11 0.21 1.33
C -2.74 1.92 1.11
O -1.88 2.75 -0.78
N 2.18 -3.84 -1.17
C 2.88 -1.90 0.06
C 1.02 -3.22 -1.39
C 1.37 0.10 0.39
H 4.03 -3.68 -0.29
H 0.29 -3.77 -1.98
H -0.44 -0.72 1.43
C -1.67 1.90 0.27
C 3.09 -3.17 -0.45
C -3.68 2.84 0.55
H 3.65 -1.41 0.64
H -3.42 4.01 -1.34
C -3.11 3.31 -0.59
H -2.84 1.35 2.01
H -0.25 -1.51 -1.14

Rotational constants (GHz): 2.071, 0.256, 0.248

### C(=Cc1ccncc1)=Cc1cccs1, C12H9NS

23
C12H9NS
H -3.80 3.64 1.48
C 1.89 -0.06 -0.39
H -1.18 0.51 -1.19
H -1.52 3.06 2.25
C -3.19 2.95 0.91
C 1.06 0.66 0.32
H 1.34 -4.87 0.49
C 2.88 -2.30 -1.02
H 0.53 1.76 1.99
C 1.69 -3.93 0.12
H -3.48 1.20 -1.80
S 0.92 -2.48 0.62
C 2.71 -3.69 -0.75
H 3.63 -1.89 -1.68
C -1.91 2.62 1.34
C 1.98 -1.52 -0.34
C -3.01 1.60 -0.91
C -1.14 1.74 0.59
N -3.75 2.45 -0.20
H 2.57 0.43 -1.08
H 3.31 -4.47 -1.19
C -1.72 1.21 -0.57
C 0.21 1.39 1.02

Rotational constants (GHz): 1.794, 0.257, 0.248

### Cc1ccc(C(=O)CC(=O)c2ccco2)cc1, C14H12O3

29
C14H12O3
H -2.31 1.47 -0.31
H -1.58 2.70 0.75
H 0.45 2.66 2.31
C 0.59 1.62 4.30
O -1.00 0.13 3.80
H 1.82 -3.62 -3.19
H 2.58 -0.84 -3.14
O 0.69 2.43 -0.14
C 0.71 -1.83 -2.78
C -1.50 1.68 0.39
C -0.81 -0.66 -1.30
H -0.12 -0.01 5.65
H 1.35 2.14 4.85
C 1.63 -0.79 -2.62
C 0.12 0.37 -1.15
C -0.51 -1.75 -2.11
C -0.15 1.56 -0.29
H -1.76 -0.64 -0.78
C 1.04 -3.01 -3.65
H 2.05 1.10 -1.69
C -0.84 0.96 2.73
H 1.41 -2.69 -4.62
C -1.68 0.71 1.56
C 1.34 0.29 -1.81
C -0.12 0.55 4.74
C 0.12 1.90 2.99
H 0.17 -3.65 -3.80
O -2.48 -0.20 1.52
H -1.23 -2.55 -2.22

Rotational constants (GHz): 0.949, 0.249, 0.236

### C[C@H]1C[C@H](C#N)N[C@@H]1CNCCNc1nnon1, C10H17N7O

35
C10H17N7O
C -1.99 -0.43 1.31
O -2.23 -0.13 -3.39
N -3.11 -1.09 -1.70
C 2.89 -1.95 0.68
C -2.95 0.26 -1.46
C 0.34 0.29 1.56
N 2.36 3.27 0.12
H -1.32 1.30 2.14
H -4.04 -0.77 0.79
C 2.18 2.32 -0.52
N -2.40 0.87 -2.47
H 3.98 -2.02 0.71
H 1.90 1.35 -2.35
N -3.38 0.86 -0.31
H -3.78 0.71 1.70
H -2.06 -1.00 2.25
H 0.91 1.20 1.78
C 2.44 -0.52 0.38
C 2.94 0.01 -0.96
H 2.53 -2.62 -0.10
C -3.37 0.07 0.92
H 0.49 -0.40 2.41
H 0.45 -1.34 0.17
C 1.91 1.09 -1.30
H 2.82 0.14 1.17
H -0.10 1.08 -0.78
H 2.87 -0.76 -1.73
H -2.96 1.77 -0.20
N -2.67 -1.31 -2.86
N 0.67 0.44 -0.91
H -1.64 -1.12 0.55
N -1.05 0.68 1.39
C 0.91 -0.36 0.30
H 3.96 0.39 -0.92
H 2.50 -2.29 1.63

Rotational constants (GHz): 0.595, 0.273, 0.254

### C[C@H]1C[C@@H](C#N)N[C@H]1CNCCNc1nnon1, C10H17N7O

35
C10H17N7O
H 3.52 -1.10 -1.86
C 2.87 1.75 1.20
C 3.21 1.17 -0.18
C 1.33 -0.03 0.68
C 2.65 -0.25 -0.08
H 1.60 0.84 2.55
C 0.15 0.30 -0.22
C 2.76 3.21 1.18
N -0.99 0.67 0.61
N 2.68 4.36 1.15
H 1.07 -0.90 1.28
H -0.68 1.40 1.24
C 2.53 -0.96 -1.42
H -2.81 1.66 0.53
H 3.67 1.49 1.91
O -4.81 -3.74 -0.94
N -3.17 -0.99 0.29
C -2.14 1.14 -0.15
C -2.89 -0.04 -0.76
H -2.30 -0.51 -1.56
H -0.11 -0.58 -0.81
N 1.60 1.12 1.58
N -3.79 -3.23 0.87
N -4.36 -2.45 -1.14
H -2.46 -1.02 1.00
H 4.28 1.20 -0.38
H -3.82 0.30 -1.21
N -4.43 -4.15 0.31
H 0.42 1.11 -0.92
H 3.31 -0.83 0.57
H 2.08 -1.95 -1.30
H -1.86 1.83 -0.96
H 1.93 -0.39 -2.12
C -3.75 -2.17 -0.02
H 2.69 1.73 -0.95

Rotational constants (GHz): 0.929, 0.153, 0.142